Computed forces (±0.009 eV/Å), one bond to hydrogen stretched or pressed. Atoms in the order of the SMILES, hydrogens last

| molecule | bond | relaxed length (Å) | length (Å) | force on H, away from its neighbour (eV/Å) | energy above the relaxed shape (eV) |
| --- | --- | --- | --- | --- | --- |
| CC(=O)O/C=C/OC[S@](C)=O | C8–H18 | 1.092 | 0.960 | 6.315 | 0.362 |
| CC/C=C\N(C)C[SiH3] | C2–H13 | 1.091 | 1.004 | 3.691 | 0.149 |
| C#CCC(=O)C(=O)c1ccc(C(F)(F)F)cc1 | C3–H19 | 1.088 | 1.305 | -4.001 | 0.535 |